**Geometry and vibrations of C/C=C\C(=O)CCO, C6H10O2 (calculated, gas phase, Å, at the energy minimum)**

18
C/C=C\C(=O)CCO C6H10O2
H 2.08 0.75 1.45
H 0.61 1.48 -1.76
H 0.08 2.19 -0.25
H -2.56 -2.38 1.49
H -1.61 0.40 -1.45
C -1.67 -2.19 0.90
H -0.86 -1.85 1.53
C 2.16 1.62 -0.25
C -1.21 -0.24 -0.68
H 2.78 0.85 -0.70
C 0.16 0.07 -0.23
O 2.30 1.64 1.15
O 0.83 -0.68 0.46
C 0.71 1.41 -0.67
H 2.51 2.59 -0.61
H -1.36 -3.14 0.46
C -1.99 -1.22 -0.19
H -2.97 -1.31 -0.63

Frequencies (harmonic, cm-1): 43, 54, 65, 158, 194, 283, 302, 334, 409, 510, 538, 577, 693, 732, 848, 894, 939, 971, 999, 1064, 1071, 1096, 1109, 1123, 1212, 1256, 1273, 1386, 1401, 1410, 1432, 1448, 1458, 1486, 1491, 1511, 1673, 1734, 3027, 3030, 3042, 3074, 3103, 3107, 3142, 3170, 3176, 3798
Zero-point energy: 399.8 kJ/mol
Entropy at 298.15 K (vibrations below 60 cm^-1 counted as 60): 398.7 J/(mol K)
Rotational constants (GHz): 4.910, 1.054, 0.918